Conformers of CCc1ncc(N)c(SC)c1CNC1CCCCC1, computed (isolated molecules, atoms numbered as in the SMILES, hydrogens last, ±0.1 kcal/mol)

conformer,shape,energy above the lowest (kcal/mol)
1,C1-C2-C3-N4 -94°; C5-C6-N7-H26 -25°; C6-C8-S9-C10 73°; C8-C11-C12-N13 -72°; C11-C12-N13-C14 -62°; N13 on C14 equatorial,0.00
2,C1-C2-C3-N4 102°; C5-C6-N7-H26 -153°; C6-C8-S9-C10 73°; C8-C11-C12-N13 -80°; C11-C12-N13-C14 173°; N13 on C14 equatorial,0.00
3,C1-C2-C3-N4 88°; C5-C6-N7-H26 -153°; C6-C8-S9-C10 69°; C8-C11-C12-N13 89°; C11-C12-N13-C14 -172°; N13 on C14 equatorial,0.10
4,C1-C2-C3-N4 87°; C5-C6-N7-H26 25°; C6-C8-S9-C10 -75°; C8-C11-C12-N13 92°; C11-C12-N13-C14 -175°; N13 on C14 equatorial,1.59
5,C1-C2-C3-N4 -93°; C5-C6-N7-H26 -153°; C6-C8-S9-C10 73°; C8-C11-C12-N13 -71°; C11-C12-N13-C14 -67°; N13 on C14 equatorial,1.60